**Bonds broken and formed, computed (gas phase, 298.15 K, bond dissociation enthalpies in kcal/mol, ±0.5 kcal/mol)**

O=[N+]([O-])c1coc(Cl)n1 + ClCl → O=[N+]([O-])c1nc(Cl)oc1Cl + Cl; broken C-H in O=[N+]([O-])c1coc(Cl)n1 124.3, Cl-Cl in ClCl 57.8; formed C-Cl in O=[N+]([O-])c1nc(Cl)oc1Cl 101.7, H-Cl in Cl 103.0; ΔH 182.1 - 204.7 = -22.6 kcal/mol